**Computed bond dissociation enthalpy by substituent (isolated molecules, 298.15 K, machine-learned potential, ±2 kJ/mol)**

| substituent | molecule | product | bond dissociation enthalpy (kJ/mol) |
| --- | --- | --- | --- |
| bromo | CC(=O)NCC#CCBr | CC(=O)N[CH]C#CCBr + [H] | 339.3 |
| methoxy | COCC#CCNC(C)=O | COCC#C[CH]NC(C)=O + [H] | 341.9 |
| acetoxy | CC(=O)NCC#CCOC(C)=O | CC(=O)N[CH]C#CCOC(C)=O + [H] | 342.4 |
| acetyl | CC(=O)CC#CCNC(C)=O | CC(=O)CC#C[CH]NC(C)=O + [H] | 342.8 |
| tert-butyl | CC(=O)NCC#CCC(C)(C)C | CC(=O)N[CH]C#CCC(C)(C)C + [H] | 343.1 |
| methylthio | CSCC#CCNC(C)=O | CSCC#C[CH]NC(C)=O + [H] | 343.1 |
| cyano | CC(=O)NCC#CCC#N | CC(=O)N[CH]C#CCC#N + [H] | 343.6 |
| methyl | CCC#CCNC(C)=O | CCC#C[CH]NC(C)=O + [H] | 344.0 |
| cyclopropyl | CC(=O)NCC#CCC1CC1 | CC(=O)N[CH]C#CCC1CC1 + [H] | 344.6 |
| ethynyl | C#CCC#CCNC(C)=O | C#CCC#C[CH]NC(C)=O + [H] | 344.8 |
| methoxycarbonyl | COC(=O)CC#CCNC(C)=O | COC(=O)CC#C[CH]NC(C)=O + [H] | 345.1 |
| hydroxymethyl | CC(=O)NCC#CCCO | CC(=O)N[CH]C#CCCO + [H] | 350.1 |